## Conformers (calculated, isolated molecules, atoms numbered as in the SMILES, hydrogens last, ±0.1 kcal/mol)

### C1CCC(CS[C@H]2CCCS2)CC1

conformer: shape | ΔE (kcal/mol)
1: C3-C4-C5-S6 177°; C4-C5-S6-C7 -60°; C5-S6-C7-C8 -175°; C5 on C4 equatorial | 0.00
2: C3-C4-C5-S6 176°; C4-C5-S6-C7 -151°; C5-S6-C7-C8 -61°; C5 on C4 equatorial | 0.09
3: C3-C4-C5-S6 60°; C4-C5-S6-C7 61°; C5-S6-C7-C8 63°; C5 on C4 equatorial | 1.19
4: C3-C4-C5-S6 -62°; C4-C5-S6-C7 -177°; C5-S6-C7-C8 178°; C5 on C4 equatorial | 1.23
5: C3-C4-C5-S6 174°; C4-C5-S6-C7 99°; C5-S6-C7-C8 78°; C5 on C4 equatorial | 1.58

### C1CCC(CS[C@H]2COCCC[C@H]3NCC[C@H]32)CC1

1: C3-C4-C5-S6 -172°; C4-C5-S6-C7 65°; C5-S6-C7-C8 44°; C5 on C4 equatorial | 0.00
2: C3-C4-C5-S6 59°; C4-C5-S6-C7 74°; C5-S6-C7-C8 73°; C5 on C4 axial | 0.20
3: C3-C4-C5-S6 177°; C4-C5-S6-C7 -66°; C5-S6-C7-C8 88°; C5 on C4 axial | 1.11
4: C3-C4-C5-S6 -66°; C4-C5-S6-C7 -77°; C5-S6-C7-C8 136°; C5 on C4 equatorial | 1.55
5: C3-C4-C5-S6 -62°; C4-C5-S6-C7 -169°; C5-S6-C7-C8 141°; C5 on C4 equatorial | 2.18

### C1CCC(CS[C@H]2COCCC[C@H]3NCC[C@@H]32)CC1

1: C3-C4-C5-S6 -175°; C4-C5-S6-C7 67°; C5-S6-C7-C8 -94°; C5 on C4 equatorial | 0.00
2: C3-C4-C5-S6 -167°; C4-C5-S6-C7 -176°; C5-S6-C7-C8 87°; C5 on C4 equatorial | 0.68
3: C3-C4-C5-S6 63°; C4-C5-S6-C7 77°; C5-S6-C7-C8 85°; C5 on C4 equatorial | 0.77
4: C3-C4-C5-S6 -168°; C4-C5-S6-C7 -149°; C5-S6-C7-C8 82°; C5 on C4 equatorial | 0.93
5: C3-C4-C5-S6 -63°; C4-C5-S6-C7 -166°; C5-S6-C7-C8 -67°; C5 on C4 equatorial | 0.99

### C1CCC(CS[C@H]2COCCC[C@@H]3NCC[C@@H]32)CC1

1: C3-C4-C5-S6 -63°; C4-C5-S6-C7 99°; C5-S6-C7-C8 80°; C5 on C4 equatorial | 0.00
2: C3-C4-C5-S6 56°; C4-C5-S6-C7 56°; C5-S6-C7-C8 60°; C5 on C4 axial | 4.12
3: C3-C4-C5-S6 66°; C4-C5-S6-C7 178°; C5-S6-C7-C8 80°; C5 on C4 equatorial | 4.66
4: C3-C4-C5-S6 -178°; C4-C5-S6-C7 -59°; C5-S6-C7-C8 142°; C5 on C4 axial | 4.84
5: C3-C4-C5-S6 172°; C4-C5-S6-C7 -99°; C5-S6-C7-C8 71°; C5 on C4 axial | 5.34

### C1CC[C@H](/N=N/[C@@H]2CCCC[C@H]3CCO[C@H]32)SC1

1: C3-C4-N5-N6 -115°; N5-N6-C7-C8 -115°; N5 on C4 axial | 0.00
2: C3-C4-N5-N6 127°; N5-N6-C7-C8 -107° | 1.42
3: C3-C4-N5-N6 122°; N5-N6-C7-C8 -113° | 2.38
4: C3-C4-N5-N6 119°; N5-N6-C7-C8 -117° | 2.39
5: C3-C4-N5-N6 136°; N5-N6-C7-C8 -112° | 2.71

### C1CCC(/N=N/[C@H]2CCCN2)CC1

1: C3-C4-N5-N6 128°; N5-N6-C7-C8 -118°; N5 on C4 equatorial | 0.00
2: C3-C4-N5-N6 120°; N5-N6-C7-C8 -128°; N5 on C4 equatorial | 0.19
3: C3-C4-N5-N6 -126°; N5-N6-C7-C8 116°; N5 on C4 equatorial | 0.35
4: C3-C4-N5-N6 -7°; N5-N6-C7-C8 119°; N5 on C4 equatorial | 1.56
5: C3-C4-N5-N6 -114°; N5-N6-C7-C8 122°; N5 on C4 equatorial | 1.62